Computed bond lengths and angles of C#CCC1=C[C@@H]1CC#N (isolated molecules, atoms numbered as in the SMILES, hydrogens last)

bond    length (Å)
C1#C2   1.204
C2-C3   1.461
C3-C4   1.480
C4=C5   1.295
C5-C6   1.504
C6-C7   1.522
C7-C8   1.465
C8#N9   1.156
C6-C4   1.496
C1-H10  1.062
C3-H11  1.092
C3-H12  1.092
C5-H13  1.073
C6-H14  1.088
C7-H15  1.090
C7-H16  1.090

angle     value (degrees)
C1-C2-C3  179.2
C2-C3-C4  112.6
C3-C4-C5  151.5
C3-C4-C6  143.7
C5-C4-C6  64.8
C4-C5-C6  64.1
C5-C6-C7  120.7
C5-C6-C4  51.1
C7-C6-C4  120.4
C6-C7-C8  111.1
C7-C8-N9  177.7